Isomers, calculated (gas phase, 298.15 K, machine-learned potential, ±0.013 eV)

C18H22NO2PS

isomer,ΔH relative to the lowest isomer listed (eV)
CSC[P@@](C)c1ccc([C@H](O)C(=O)Nc2ccccc2)c(C)c1,0.000
CSC[P@@](C)c1ccc([C@@H](O)C(=O)Nc2ccccc2)c(C)c1,0.096

CH5O4P

isomer,ΔH relative to the lowest isomer listed (eV)
COP(=O)(O)O,0.000
O=P(O)(O)CO,0.804